## Computed electron affinities of radicals (isolated molecules, 298.15 K, ±0.5 kcal/mol)

radical	anion	electron affinity (kcal/mol)
NC(=O)[CH]NC(=O)NCC=O	NC(=O)[CH-]NC(=O)NCC=O	41.4
COc1ccc(CC([NH])(O)C(C)=O)cc1	COc1ccc(CC([NH-])(O)C(C)=O)cc1	42.3
CC(=O)OCOC(=O)[C](O)S	CC(=O)OCOC(=O)[C-](O)S	43.1
[CH2]C(=O)Nc1cc(C(=O)O)[nH]n1	[CH2-]C(=O)Nc1cc(C(=O)O)[nH]n1	46.9
[CH2]C(=O)NCC(=O)CC(=O)N=[N+]=[N-]	[CH2-]C(=O)NCC(=O)CC(=O)N=[N+]=[N-]	50.6
CC(=O)N[CH]C(=O)CC(=O)N=[N+]=[N-]	CC(=O)N[CH-]C(=O)CC(=O)N=[N+]=[N-]	52.4
CC(C)C1=C[N]c2cc(C3CC3)ccc21	CC(C)c1c[n-]c2cc(C3CC3)ccc12	52.9
[CH2]C(=O)C(N)(O)Cc1ccc(OC)cc1	[CH2-]C(=O)C(N)(O)Cc1ccc(OC)cc1	54.7
NC([O])(C[SiH3])C1CC1	NC([O-])(C[SiH3])C1CC1	56.8
NC(=O)CNC(=O)N[CH]C=O	NC(=O)CNC(=O)N[CH-]C=O	58.7
ClC1=C[N]c2cc(C3CC3)ccc21	Clc1c[n-]c2cc(C3CC3)ccc12	58.7
[CH2]C(=O)OCOC(=O)C(O)S	[CH2-]C(=O)OCOC(=O)C(O)S	59.8
CC(=O)C=C(C)[O]	CC(=O)C=C(C)[O-]	64.1
COC([O])CCO	COC([O-])CCO	67.5
CC(=O)[N]c1cc(C(=O)O)[nH]n1	CC(=O)[N-]c1cc(C(=O)O)[nH]n1	68.5
CC(=O)OCOC(=O)C(O)[S]	CC(=O)OCOC(=O)C(O)[S-]	69.1
NC(=O)CNC(=O)[N]CC=O	NC(=O)CNC(=O)[N-]CC=O	73.4
NC(=O)C[N]C(=O)NCC=O	NC(=O)C[N-]C(=O)NCC=O	74.4
[NH]C(=O)CNC(=O)NCC=O	[NH-]C(=O)CNC(=O)NCC=O	78.6
CC(=O)NC1=N[N]C(C(=O)O)=C1	CC(=O)Nc1cc(C(=O)O)[n-]n1	78.8
CC(=O)[N]CC(=O)CC(=O)N=[N+]=[N-]	CC(=O)[N-]CC(=O)CC(=O)N=[N+]=[N-]	79.3
CC(=O)NCC(=O)[CH]C(=O)N=[N+]=[N-]	CC(=O)NCC(=O)[CH-]C(=O)N=[N+]=[N-]	85.5
CC(=O)Nc1cc(C([O])=O)[nH]n1	CC(=O)Nc1cc(C(=O)[O-])[nH]n1	96.4